Computed conformers (isolated molecules, atoms numbered as in the SMILES, hydrogens last, ±0.004 eV)

CO/C=C\[C@]1(C)CC[C@@](CCl)(C(=O)OCOC(F)F)CC1:

conformer  shape                                                                                                                                                                        energy above the lowest (eV)
1          C1-O2-C3-C4 174°; C3-C4-C5-C6 95°; C8-C9-C10-Cl11 63°; C8-C9-C12-O13 169°; C9-C12-O14-C15 -178°; C4 on C5 axial; C6 on C5 equatorial; C10 on C9 equatorial; C12 on C9 axial  0.000
2          C1-O2-C3-C4 175°; C3-C4-C5-C6 -69°; C8-C9-C10-Cl11 60°; C8-C9-C12-O13 7°; C9-C12-O14-C15 -177°                                                                               0.103
3          C1-O2-C3-C4 165°; C3-C4-C5-C6 -160°; C8-C9-C10-Cl11 173°; C8-C9-C12-O13 98°; C9-C12-O14-C15 -179°                                                                            0.136
4          C1-O2-C3-C4 -171°; C3-C4-C5-C6 68°; C8-C9-C10-Cl11 67°; C8-C9-C12-O13 20°; C9-C12-O14-C15 179°                                                                               0.139
5          C1-O2-C3-C4 178°; C3-C4-C5-C6 -139°; C8-C9-C10-Cl11 179°; C8-C9-C12-O13 111°; C9-C12-O14-C15 175°                                                                            0.163

CO/C=C\[C@]1(C)CC[C@](CCl)(C(=O)OCOC(F)F)CC1:

conformer  shape                                                                                                                                                                            energy above the lowest (eV)
1          C1-O2-C3-C4 -174°; C3-C4-C5-C6 65°; C8-C9-C10-Cl11 -174°; C8-C9-C12-O13 -107°; C9-C12-O14-C15 -176°; C4 on C5 axial; C6 on C5 equatorial; C10 on C9 axial; C12 on C9 equatorial  0.000
2          C1-O2-C3-C4 170°; C3-C4-C5-C6 96°; C8-C9-C10-Cl11 -179°; C8-C9-C12-O13 79°; C9-C12-O14-C15 164°; C4 on C5 axial; C6 on C5 equatorial; C10 on C9 axial; C12 on C9 equatorial      0.024
3          C1-O2-C3-C4 174°; C3-C4-C5-C6 -66°; C8-C9-C10-Cl11 -64°; C8-C9-C12-O13 -7°; C9-C12-O14-C15 -180°; C4 on C5 axial; C6 on C5 equatorial; C10 on C9 axial; C12 on C9 equatorial     0.078
4          C1-O2-C3-C4 -172°; C3-C4-C5-C6 64°; C8-C9-C10-Cl11 -59°; C8-C9-C12-O13 167°; C9-C12-O14-C15 -179°; C4 on C5 axial; C6 on C5 equatorial; C10 on C9 axial; C12 on C9 equatorial    0.138
5          C1-O2-C3-C4 -175°; C3-C4-C5-C6 -1°; C8-C9-C10-Cl11 -60°; C8-C9-C12-O13 171°; C9-C12-O14-C15 -168°; C4 on C5 axial; C6 on C5 equatorial; C10 on C9 axial; C12 on C9 equatorial    0.170

COc1ccc([C@@H](Nc2ccco2)C(=O)O)cc1:

conformer  shape                                                                                         energy above the lowest (eV)
1          C1-O2-C3-C4 179°; C5-C6-C7-N8 138°; C6-C7-N8-C9 -56°; C7-N8-C9-C10 -13°; C6-C7-C14-O15 -98°   0.000
2          C1-O2-C3-C4 -180°; C5-C6-C7-N8 -74°; C6-C7-N8-C9 -176°; C7-N8-C9-C10 16°; C6-C7-C14-O15 -88°  0.024
3          C1-O2-C3-C4 -179°; C5-C6-C7-N8 -36°; C6-C7-N8-C9 -162°; C7-N8-C9-C10 -14°; C6-C7-C14-O15 84°  0.040
4          C1-O2-C3-C4 0°; C5-C6-C7-N8 -36°; C6-C7-N8-C9 -162°; C7-N8-C9-C10 -15°; C6-C7-C14-O15 83°     0.043
5          C1-O2-C3-C4 -180°; C5-C6-C7-N8 -75°; C6-C7-N8-C9 -156°; C7-N8-C9-C10 -18°; C6-C7-C14-O15 80°  0.050

NC[C@@H](COc1ccccc1)c1ccccc1:

conformer  shape                                                                                      energy above the lowest (eV)
1          H18-N1-C2-C3 167°; N1-C2-C3-C4 -65°; C2-C3-C4-O5 -67°; C3-C4-O5-C6 180°; C4-O5-C6-C7 -1°   0.000
2          H18-N1-C2-C3 -63°; N1-C2-C3-C4 179°; C2-C3-C4-O5 -62°; C3-C4-O5-C6 -180°; C4-O5-C6-C7 0°   0.005
3          H18-N1-C2-C3 81°; N1-C2-C3-C4 -45°; C2-C3-C4-O5 -52°; C3-C4-O5-C6 -179°; C4-O5-C6-C7 178°  0.019
4          H18-N1-C2-C3 64°; N1-C2-C3-C4 169°; C2-C3-C4-O5 54°; C3-C4-O5-C6 179°; C4-O5-C6-C7 -1°     0.027
5          H18-N1-C2-C3 -63°; N1-C2-C3-C4 177°; C2-C3-C4-O5 -62°; C3-C4-O5-C6 -76°; C4-O5-C6-C7 174°  0.032